Conformers of CCC[C@@H](Br)C(=O)NCC, computed (isolated molecules, atoms numbered as in the SMILES, hydrogens last, from a machine-learned potential, ±0.1 kcal/mol)

conformer: shape | relative energy (kcal/mol)
1: C1-C2-C3-C4 -178°; C2-C3-C4-Br5 -67°; C3-C4-C6-O7 63°; C4-C6-N8-C9 -180°; C6-N8-C9-C10 82° | 0.00
2: C1-C2-C3-C4 -61°; C2-C3-C4-Br5 180°; C3-C4-C6-O7 95°; C4-C6-N8-C9 -179°; C6-N8-C9-C10 80° | 0.79
3: C1-C2-C3-C4 -177°; C2-C3-C4-Br5 178°; C3-C4-C6-O7 97°; C4-C6-N8-C9 -179°; C6-N8-C9-C10 81° | 0.82
4: C1-C2-C3-C4 -176°; C2-C3-C4-Br5 179°; C3-C4-C6-O7 95°; C4-C6-N8-C9 176°; C6-N8-C9-C10 -81° | 0.96
5: C1-C2-C3-C4 178°; C2-C3-C4-Br5 171°; C3-C4-C6-O7 -19°; C4-C6-N8-C9 171°; C6-N8-C9-C10 -77° | 1.15